Computed conformers (gas phase, atoms numbered as in the SMILES, hydrogens last, ±0.4 kJ/mol)

**CC(C)(C)[C@@H]1CC[C@@H]2CCO[C@@H](C(N)=O)C[C@@H]21**

conformer  shape                                                         energy above the lowest (kJ/mol)
1          C1-C2-C5-C6 166°; O11-C12-C13-N14 1°; C12-C13-N14-H38 -177°   0.0
2          C1-C2-C5-C6 167°; O11-C12-C13-N14 -13°; C12-C13-N14-H38 9°    2.9
3          C1-C2-C5-C6 45°; O11-C12-C13-N14 -12°; C12-C13-N14-H38 -169°  5.6

**CC(C)(C)[C@@H]1CC[C@@H]2CCO[C@@H](C(N)=O)C[C@H]21**

conformer  shape                                                        energy above the lowest (kJ/mol)
1          C1-C2-C5-C6 -66°; O11-C12-C13-N14 2°; C12-C13-N14-H38 -180°  0.0
2          C1-C2-C5-C6 54°; O11-C12-C13-N14 -11°; C12-C13-N14-H38 -8°   1.7
3          C1-C2-C5-C6 76°; O11-C12-C13-N14 -1°; C12-C13-N14-H38 179°   6.0

**CC(C)(C)[C@@H]1CC[C@@H]2CCO[C@H](C(N)=O)C[C@H]21**

conformer  shape                                                         energy above the lowest (kJ/mol)
1          C1-C2-C5-C6 55°; O11-C12-C13-N14 -11°; C12-C13-N14-H38 11°    0.0
2          C1-C2-C5-C6 175°; O11-C12-C13-N14 -3°; C12-C13-N14-H38 -179°  1.9
3          C1-C2-C5-C6 76°; O11-C12-C13-N14 -1°; C12-C13-N14-H38 -179°   8.9

**CCC/N=C/CC(N)=O**

conformer  shape                                                                                                                      energy above the lowest (kJ/mol)
1          C1-C2-C3-N4 -65°; C2-C3-N4-C5 119°; N4-C5-C6-C7 10°; C5-C6-C7-N8 -19°; C6-C7-N8-H20 13°; hydrogen bond N8-H···N4 1.97 Å    0.0
2          C1-C2-C3-N4 -177°; C2-C3-N4-C5 -117°; N4-C5-C6-C7 -8°; C5-C6-C7-N8 16°; C6-C7-N8-H20 -12°; hydrogen bond N8-H···N4 1.96 Å  1.1
3          C1-C2-C3-N4 -177°; C2-C3-N4-C5 -120°; N4-C5-C6-C7 7°; C5-C6-C7-N8 -14°; C6-C7-N8-H20 11°; hydrogen bond N8-H···N4 1.96 Å   1.1
4          C1-C2-C3-N4 -177°; C2-C3-N4-C5 -121°; N4-C5-C6-C7 -125°; C5-C6-C7-N8 118°; C6-C7-N8-H20 -10°                               9.3

**CCC/N=C\CC(N)=O**

conformer  shape                                                                                      energy above the lowest (kJ/mol)
1          C1-C2-C3-N4 -67°; C2-C3-N4-C5 119°; N4-C5-C6-C7 77°; C5-C6-C7-N8 1°; C6-C7-N8-H20 -8°      0.0
2          C1-C2-C3-N4 175°; C2-C3-N4-C5 97°; N4-C5-C6-C7 91°; C5-C6-C7-N8 -19°; C6-C7-N8-H20 180°    1.1
3          C1-C2-C3-N4 178°; C2-C3-N4-C5 133°; N4-C5-C6-C7 -73°; C5-C6-C7-N8 -11°; C6-C7-N8-H20 12°   1.2
4          C1-C2-C3-N4 -64°; C2-C3-N4-C5 179°; N4-C5-C6-C7 -172°; C5-C6-C7-N8 145°; C6-C7-N8-H20 -5°  2.8
5          C1-C2-C3-N4 -177°; C2-C3-N4-C5 -111°; N4-C5-C6-C7 68°; C5-C6-C7-N8 46°; C6-C7-N8-H20 -18°  2.9

**C[C@@]1(C#N)C[C@@](C)(N)[C@@](C)(C(=O)O)C1**

conformer  shape                                                                                         energy above the lowest (kJ/mol)
1          C5-C6-N8-H23 -177°; C6-C9-C11-O12 -22°; C9-C11-O13-H28 178°; hydrogen bond N8-H···O12 2.25 Å  0.0
2          C5-C6-N8-H23 -164°; C6-C9-C11-O12 148°; C9-C11-O13-H28 9°; hydrogen bond O13-H···N8 1.67 Å    0.3
3          C5-C6-N8-H23 -173°; C6-C9-C11-O12 138°; C9-C11-O13-H28 -177°                                  5.7
4          C5-C6-N8-H23 180°; C6-C9-C11-O12 83°; C9-C11-O13-H28 177°                                     7.4
5          C5-C6-N8-H23 -172°; C6-C9-C11-O12 106°; C9-C11-O13-H28 -180°                                  9.6